## Enthalpies of isomers, computed (gas phase, 298.15 K)

### C10H11N (±0.009 eV)

isomer: ΔH relative to the lowest isomer listed (eV)
C=C/C=N/c1ccc(C)cc1: 0.000
C=C/C=N\c1ccc(C)cc1: 0.121

### C16H19N5O (±0.014 eV)

Cc1nncc(NO)c1C/N=C/c1cnc2c(c1)CCCC2: 0.000
Cc1nncc(NO)c1C/N=C\c1cnc2c(c1)CCCC2: 0.210

### C3H8OSi (±0.011 eV)

C=C[SiH2]OC: 0.000
C=C[SiH2]CO: 1.147
[SiH3]C[C@H]1CO1: 1.583

### C12H11N3OS2 (±0.03 eV)

CCc1nscc1[C@H](O)c1cccc2snnc12: 0.000
O=C(N[C@H]1C[C@H]1Sc1ccsc1)c1ccnnc1: 1.243

### C11H20F2N4O2 (±0.013 eV)

CN[C@H]1C[C@H](NO)C[C@@H]1NC(=O)N[C@H]1C[C@H]1C(F)F: 0.000
CN[C@H]1C[C@H](NO)C[C@@H]1NC(=O)N[C@@H]1C[C@H]1C(F)F: 0.018
CN[C@H]1C[C@H](NO)C[C@H]1NC(=O)N[C@H]1C[C@H]1C(F)F: 0.025
CN[C@H]1C[C@@H](NO)C[C@H]1NC(=O)N[C@H]1C[C@H]1C(F)F: 0.056

### C8H13ClO (±0.009 eV)

CC(C)(C)[C@H](C=O)/C=C\Cl: 0.000
CC(C)(C)[C@H](C=O)/C=C/Cl: 0.055

### C12H18N3O2PS (±0.013 eV)

COc1cnnnc1C(=O)[C@H]1CCCS[C@@H]1P(C)C: 0.000
COc1cnnnc1C(=O)[C@H]1CCCS[C@H]1P(C)C: 0.069

### C11H11FO (±0.01 eV)

FC/C=C/C=C\Oc1ccccc1: 0.000
FC/C=C/C=C/Oc1ccccc1: 0.013
FC/C=C\C=C/Oc1ccccc1: 0.071
FC/C=C\C=C\Oc1ccccc1: 0.078